Tautomeric equilibria (calculated, gas phase, 298.15 K, ±1.7 kJ/mol)

tautomer A: tautomer B; ΔH (A to B) (kJ/mol); ΔG (A to B) (kJ/mol)
- C=C1NC=C(OCC)S1: CCOc1cnc(C)s1; -99; -101